Computed geometry (gas phase, Å, at the energy minimum):

31
C11H10BrF2N3O3S
C -0.389 1.010 -1.092
C -0.715 3.621 -3.553
C -3.170 -2.108 -0.863
H -3.513 -1.084 -0.944
O -1.263 -3.447 0.358
H 0.970 2.543 -2.720
N -1.232 -0.034 -0.838
C 1.104 0.427 0.508
C 2.067 -2.265 3.626
H -0.123 4.480 -3.864
H 0.112 3.544 -1.551
N 0.634 -1.547 1.861
C 1.744 -1.309 2.514
H 3.514 -0.108 2.827
O -0.836 1.784 -2.069
H 1.352 -3.082 3.677
H 2.918 1.493 0.983
Br -2.494 -2.687 -2.559
F 3.317 -2.767 3.454
H -3.966 -2.779 -0.551
C -0.864 -0.852 0.101
C -0.013 2.909 -2.427
H -1.695 3.972 -3.237
O -2.694 -1.868 1.649
S -1.979 -2.220 0.461
C 2.298 0.646 1.235
C 2.617 -0.226 2.238
F 2.076 -1.601 4.812
H -0.842 2.960 -4.407
C 0.323 -0.687 0.862
N 0.740 1.278 -0.489

Structure: CCOc1nc(S(=O)(=O)CBr)c2nc(C(F)F)ccc2n1

29
C8H13N3O4S
O 2.177 -0.650 -0.496
O -3.293 -1.233 0.991
O -2.348 1.418 2.170
H -1.411 -0.468 -2.825
C -0.217 2.254 2.917
H -3.116 -0.019 -3.004
H 4.590 -1.678 -0.469
C 3.322 -0.058 0.141
H 5.438 -0.171 -0.103
C -2.758 -1.552 -1.534
H 4.531 -0.330 -1.611
N -0.519 0.650 1.080
C -2.430 -0.845 -2.836
H 0.381 2.910 2.289
H 3.306 -0.318 1.199
S -2.816 -0.480 -0.123
H 3.246 1.026 0.057
H -3.770 -1.961 -1.530
N -0.140 -0.773 -0.552
C 1.008 -0.266 -0.014
C -1.155 1.448 2.076
O -3.420 0.756 -0.505
N 0.847 0.593 0.969
H -2.061 -2.351 -1.290
C -1.070 -0.179 0.154
H 0.471 1.596 3.442
C 4.544 -0.595 -0.556
H -2.525 -1.551 -3.658
H -0.810 2.828 3.619

Structure: CCOc1nc(S(=O)(=O)CC)n(C(C)=O)n1

40
C14H19N3O3S
N -1.019 0.192 2.769
C -0.407 -0.718 1.987
H -3.569 1.130 5.684
H 0.499 -2.982 0.781
C 1.607 -0.852 -4.929
H -1.951 1.286 6.375
C 0.467 -1.113 -1.483
C 0.772 -0.104 -3.886
N 0.886 -0.801 1.741
S -1.538 -1.869 1.289
H 0.990 -0.433 -0.839
H -1.062 1.059 -3.831
H 1.040 1.537 -2.489
C -0.456 0.518 -4.558
O -0.409 -2.120 -3.246
H 1.023 -1.639 -5.403
H 1.367 2.611 4.257
O -0.730 2.051 4.122
C -0.443 -2.869 0.251
C -0.242 1.083 3.335
C 1.615 0.989 -3.235
C 1.153 1.100 3.152
H -2.283 0.045 5.152
H -0.138 1.217 -5.332
C -0.236 -2.291 -1.105
C -2.505 1.062 5.465
H 2.731 0.072 2.151
C 0.318 -1.064 -2.831
H -2.669 1.817 3.447
O 1.940 2.031 3.745
H -0.932 -3.837 0.156
H 1.942 -0.156 -5.699
C 1.667 0.123 2.338
N -0.759 -2.896 -2.141
H -1.076 -0.250 -5.018
C -2.152 2.045 4.375
H -2.367 3.067 4.674
H 1.947 1.696 -3.996
H 2.485 -1.306 -4.470
H 2.497 0.569 -2.753

Structure: CCOc1nc(SCc2cc(C(C)(C)C)on2)ncc1O

21
C7H8N2O4
H -3.090 2.138 0.741
H 0.368 0.253 -2.732
O -0.410 0.821 -2.678
C -0.090 0.127 -0.408
O -1.120 0.098 3.382
O -2.771 1.454 3.010
C -2.247 1.582 0.366
C -1.472 0.829 1.215
C -0.800 0.853 -1.389
C 1.731 -1.294 0.109
O 0.968 -0.564 -0.871
C 2.869 -1.955 -0.623
H 3.475 -2.519 0.085
H 2.079 -0.595 0.867
H 3.503 -1.213 -1.104
H 2.496 -2.642 -1.380
H 1.076 -2.015 0.594
N -1.808 0.786 2.653
N -0.412 0.111 0.860
H -2.453 2.156 -1.714
C -1.892 1.588 -0.986

Structure: CCOc1nc([N+](=O)[O-])ccc1O

41
C17H18N4O2
O -3.079 0.104 0.415
C 1.078 1.124 1.056
H 0.078 -0.493 3.504
N -2.512 -1.019 -1.521
C -0.439 -2.316 -1.514
C -0.187 -1.957 -0.178
H -4.816 -0.240 -0.640
H 1.152 -3.636 -2.412
C 0.225 -3.099 -2.511
N -1.662 -2.268 -3.394
H 5.274 4.666 -1.454
H 2.922 -1.135 2.767
H 0.049 1.362 0.817
H 4.745 0.251 1.852
C 2.687 -0.279 2.146
H -2.395 -2.055 -4.042
H 0.706 -2.291 0.331
H -5.854 1.898 0.159
N 4.339 3.373 -0.498
C -1.606 -1.816 -2.103
C -1.110 -1.157 0.466
N -1.023 -0.776 1.802
C -0.551 -3.045 -3.638
H -3.876 1.147 -1.175
C 0.251 -0.816 2.477
H -5.309 0.921 1.527
C 1.358 0.026 1.869
C -4.978 1.486 0.658
H 1.875 2.746 -0.103
H 5.561 2.107 0.554
H 0.593 -1.852 2.539
C 3.715 0.500 1.630
C 4.544 2.382 0.281
C -4.216 0.601 -0.295
H -0.404 -3.502 -4.601
O 5.554 3.957 -0.872
C 3.433 1.597 0.817
H -4.356 2.312 0.998
C -2.247 -0.713 -0.275
H -1.614 0.005 2.028
C 2.099 1.902 0.533

Structure: CCOc1nc2[nH]ccc2cc1NCc1ccc(/C=N/O)cc1

41
C17H18N4O2
H 2.275 -3.936 -3.029
C 1.190 2.722 0.233
H -1.411 1.884 0.667
O 0.093 -1.944 -1.529
H 0.661 2.866 -0.699
C 0.450 -3.094 -2.300
C -3.817 -1.299 -0.609
C 1.951 -3.079 -2.440
H 0.097 -3.990 -1.791
H -4.410 -3.973 -2.276
C 0.652 1.874 1.203
N -0.471 0.231 -0.163
H 5.750 3.352 4.349
C 3.102 3.184 1.659
C 1.351 1.689 2.391
C -0.642 1.157 0.940
H 4.614 4.551 0.923
C 2.561 2.332 2.628
C 4.364 3.923 1.770
H 0.945 1.029 3.147
H 2.282 -2.171 -2.939
C -5.238 -1.432 -0.500
N -4.452 -3.138 -1.725
H -3.122 0.459 0.460
H 0.419 -0.244 -0.163
C -2.845 -0.393 -0.143
C -5.584 -2.562 -1.193
C -3.368 -2.378 -1.377
H 3.081 2.172 3.556
N -2.097 -2.645 -1.712
H -5.919 -0.781 0.018
C -1.527 -0.618 -0.489
O 4.985 3.187 3.793
N 5.264 3.984 2.680
H -0.983 0.653 1.853
C 2.393 3.365 0.461
C -1.223 -1.777 -1.269
H 2.429 -3.132 -1.464
H 2.800 4.023 -0.296
H -0.051 -3.043 -3.266
H -6.550 -3.005 -1.354

Structure: CCOc1nc2[nH]ccc2cc1NCc1ccc(/C=N\O)cc1